## Geometry, computed (gas phase, Å, at the energy minimum)

### C1C[C@@H]2CC[C@@H]3CCN[C@@]23C1, C10H17N

Rotational constants (GHz): 1.831, 1.105, 0.910

28
C1C[C@@H]2CC[C@@H]3CCN[C@@]23C1 C10H17N
H 1.04 1.10 -2.55
H 0.13 2.72 -1.05
C -2.22 -0.38 -0.02
H -0.20 -0.09 -2.18
C -0.89 -1.10 0.22
C 2.02 -1.32 1.10
C 1.23 0.16 -0.57
H 1.59 -1.94 -0.96
H -1.37 1.95 -1.53
H -0.21 2.05 1.14
C 0.18 -0.01 0.51
C -0.41 1.77 -1.03
H 0.53 -0.74 2.41
H -0.98 -1.73 1.11
H 3.07 -1.00 -0.81
C -2.06 0.94 0.75
H -3.08 -0.96 0.31
C -0.61 1.31 0.45
H -2.77 1.70 0.44
H 3.00 -1.15 1.55
H -2.35 -0.17 -1.08
H -2.19 0.76 1.82
C 2.06 -1.10 -0.44
H 1.86 0.99 -0.22
C 0.44 0.69 -1.75
H 1.73 -2.35 1.33
H -0.62 -1.76 -0.60
N 1.05 -0.33 1.64

### C=C[C@@H](Cl)C[C@H](C#N)C=C, C8H10ClN

Rotational constants (GHz): 1.672, 0.624, 0.591

20
C=C[C@@H](Cl)C[C@H](C#N)C=C C8H10ClN
C -0.62 -0.99 -0.90
H 0.09 2.98 0.31
H 1.69 3.50 2.05
H 0.91 1.27 -1.32
H -2.77 -3.53 0.08
C 1.75 2.56 1.51
C -1.86 -3.01 -0.16
N 2.86 -0.57 0.30
C -0.47 0.25 -0.03
C 1.98 0.14 0.04
C 0.88 2.28 0.55
H -2.80 -1.20 -0.69
H -0.52 -0.06 1.02
H 2.55 1.88 1.78
H -0.93 -3.56 -0.07
C -1.87 -1.75 -0.58
C 0.85 1.01 -0.26
Cl -0.68 -0.49 -2.63
H -1.30 0.93 -0.21
H 0.25 -1.64 -0.81

### O=C[C@@H](/C=C/CCl)Cc1ccccc1, C12H13ClO

Rotational constants (GHz): 0.645, 0.356, 0.252

27
O=C[C@@H](/C=C/CCl)Cc1ccccc1 C12H13ClO
H -0.13 -1.94 -0.31
C -0.20 -1.57 0.72
O 0.20 -3.11 2.54
H 1.26 3.57 -0.33
H -3.42 0.99 0.87
H -1.96 -0.76 -1.22
C 2.05 2.18 -1.77
H 2.27 -1.17 -1.30
C 1.46 0.21 0.13
C -3.31 0.60 -0.14
H -1.61 -0.23 1.77
C 1.18 1.55 0.39
H 2.79 0.57 -2.97
C -1.39 -0.66 0.80
H -3.22 1.42 -0.84
C 1.10 -0.87 1.12
C 2.34 0.85 -2.03
C 2.04 -0.13 -1.09
H 0.74 1.83 1.34
C 1.48 2.53 -0.55
C -2.16 -0.34 -0.24
H 1.89 -1.62 1.17
H 2.28 2.94 -2.50
C -0.47 -2.79 1.59
Cl -4.85 -0.23 -0.56
H 0.99 -0.45 2.12
H -1.36 -3.37 1.30